## Proton affinities, calculated (gas phase, 298.15 K, from a machine-learned potential, ±2 kJ/mol)

### O=P(O)(O)OC=CCc1ccccc1

ion formed                   atom  proton affinity (kJ/mol)
OP(O)(=[OH+])OC=CCc1ccccc1   O     890
O=P(O)(O)[OH+]C=CCc1ccccc1   O     777
O=P(O)([OH2+])OC=CCc1ccccc1  O     766

### CC(=O)N1CCC(S)C1

ion formed             atom  proton affinity (kJ/mol)
CC(=[OH+])N1CCC(S)C1   O     922
CC(=O)N1CCC([SH2+])C1  S     794

### CC(=O)c1nc2ccc(S)cc2[nH]1

ion formed                      atom  proton affinity (kJ/mol)
CC(=O)c1[nH]c2cc(S)ccc2[nH+]1   N     926
CC(=[OH+])c1nc2ccc(S)cc2[nH]1   O     868
CC(=O)c1nc2ccc([SH2+])cc2[nH]1  S     794

### C#CC1CC(=O)N(CO)C1

ion formed              atom  proton affinity (kJ/mol)
C#CC1CC(=[OH+])N(CO)C1  O     892

### CSC=CC1CC1Br

ion formed        atom  proton affinity (kJ/mol)
C[SH+]C=CC1CC1Br  S     839